**Geometry and vibrations (calculated, gas phase, Å, at the energy minimum)**

c1ccc(CCC[C@@H]2CCNC2)cc1, C13H19N

33
c1ccc(CCC[C@@H]2CCNC2)cc1
H -2.3306 -1.6822 1.4429
H 0.9206 -1.4570 -3.7042
H -0.0152 -0.6438 -0.2305
H -0.7904 2.1921 2.3816
H -1.6966 1.5978 -1.4425
H -1.2614 -2.6019 3.4675
H 1.8279 0.8669 -0.7473
C -0.8907 1.1394 2.6162
H 0.0535 -1.1237 4.9570
C -1.6332 0.3172 1.7666
H 3.5937 0.8969 -2.3754
C 1.6101 0.9870 -1.8209
H -0.4497 1.8090 -0.2265
H -0.0778 0.4956 -3.0490
C -0.2864 0.6268 3.7577
C 1.1636 -1.2385 -2.6664
H -1.3052 -0.8774 -1.3951
H 0.2802 1.2799 4.4066
H -2.7403 1.8220 0.7397
C -1.2077 1.1117 -0.5938
C 0.4516 0.0561 -2.2015
C -0.4144 -0.7236 4.0688
H -3.0107 0.1929 0.1430
H 3.0053 -1.2624 -1.5286
N 2.7028 0.5160 -2.6647
C -0.5368 -0.1699 -1.0677
H 1.3965 2.0375 -2.0108
C -1.7569 -1.0324 2.0916
C -1.1533 -1.5520 3.2328
C 2.6573 -0.9371 -2.5188
H 0.8658 -2.0968 -2.0648
C -2.2431 0.8776 0.5103
H 3.2716 -1.4237 -3.2739

Frequencies (harmonic, cm-1): 23, 26, 43, 61, 110, 148, 185, 222, 291, 352, 359, 378, 411, 455, 500, 570, 594, 629, 641, 711, 750, 766, 786, 815, 858, 870, 889, 901, 927, 951, 962, 986, 988, 1003, 1013, 1019, 1038, 1050, 1062, 1089, 1094, 1121, 1132, 1147, 1168, 1173, 1198, 1215, 1218, 1234, 1254, 1267, 1296, 1307, 1321, 1328, 1334, 1348, 1359, 1372, 1374, 1399, 1413, 1444, 1485, 1487, 1496, 1498, 1501, 1513, 1529, 1533, 1632, 1654, 2932, 2959, 3009, 3022, 3033, 3039, 3053, 3063, 3071, 3082, 3093, 3095, 3115, 3165, 3169, 3185, 3194, 3206, 3537
Zero-point energy: 186.3 kcal/mol
Entropy at 298.15 K (vibrations below 60 cm^-1 counted as 60): 479.6 J/(mol K)
Rotational constants (GHz): 1.226, 0.321, 0.305

c1ccc(CCC[C@@H]2CN2)cc1, C11H15N

27
c1ccc(CCC[C@@H]2CN2)cc1
C -1.5296 -0.3688 0.1386
C -1.5176 1.0681 -0.3969
C 1.1290 2.4861 2.0644
H -1.6157 1.0347 -1.4844
H 0.9340 -1.0323 1.0838
H -2.3969 1.5976 -0.0193
H 2.2329 -3.3987 -2.2520
H 0.0630 -2.9847 -3.3725
C 1.4787 -2.7940 -1.7684
H -0.2536 2.7935 -0.5985
C -0.1716 2.1957 1.4298
H -1.6596 -1.6144 -2.2612
C 0.7446 -1.4729 0.1134
N 0.4608 1.1947 2.3101
H 2.6608 -2.4272 -0.0158
H 0.6291 1.3002 -0.3191
H 0.0214 1.2180 3.2226
H -1.3790 -0.3598 1.2179
C 0.2600 -2.5602 -2.3978
C 1.7168 -2.2486 -0.5122
H 1.1639 3.2045 2.8711
H -1.0297 2.7175 1.8408
H -2.5138 -0.8015 -0.0504
C -0.4809 -1.2337 -0.5087
H 2.0268 2.4138 1.4667
C -0.2645 1.8590 -0.0321
C -0.7093 -1.7866 -1.7699

Frequencies (harmonic, cm-1): 38, 62, 75, 110, 138, 230, 261, 355, 366, 384, 413, 480, 498, 575, 629, 714, 755, 764, 779, 827, 866, 878, 884, 914, 938, 946, 967, 992, 1007, 1017, 1025, 1050, 1052, 1092, 1106, 1123, 1133, 1166, 1172, 1193, 1201, 1234, 1255, 1275, 1287, 1309, 1334, 1349, 1367, 1381, 1390, 1458, 1482, 1488, 1490, 1494, 1520, 1534, 1631, 1654, 3019, 3032, 3044, 3065, 3079, 3101, 3125, 3129, 3161, 3175, 3184, 3192, 3203, 3220, 3516
Zero-point energy: 149.2 kcal/mol
Entropy at 298.15 K (vibrations below 60 cm^-1 counted as 60): 436.7 J/(mol K)
Rotational constants (GHz): 1.802, 0.555, 0.472

c1ccc(CCC[C@@H]2NCC[C@H]3SC[C@@H]23)cc1, C15H21NS

38
c1ccc(CCC[C@@H]2NCC[C@H]3SC[C@@H]23)cc1
H -4.3591 -0.0202 1.5586
C 0.5377 0.4108 -1.1427
C -3.2958 1.8051 1.9453
N 0.8100 -1.9919 -0.7016
H -0.3185 -0.0143 -3.0664
C -3.6670 0.7124 1.1670
C -0.6599 0.1481 -2.0408
H 1.2306 -1.9684 2.7017
H 2.2038 -2.8075 1.5073
H -2.4728 1.0825 -2.7288
C -1.9035 2.5908 0.1423
C -1.6737 1.2958 -2.0162
H 2.9027 0.6534 -0.1948
H -1.1934 2.2211 -2.3425
C -2.2643 1.4997 -0.6464
C 2.3714 -0.6656 1.4151
C -3.1540 0.5631 -0.1159
C 0.3874 -2.0301 0.6951
H -3.6951 1.9236 2.9427
H 3.8175 -2.2562 -0.3199
H -1.1448 -0.7759 -1.7253
H -2.1200 3.5990 2.0237
H 1.9501 -0.9210 -2.0473
H 4.7573 -0.7981 -0.7307
H -3.4484 -0.2888 -0.7162
H 1.0861 1.2857 -1.5039
C 2.6466 -0.4017 -0.0828
H 1.4042 -2.7900 -0.8890
H 1.9616 0.1811 1.9626
S 4.1767 -0.9184 1.6929
H -0.3210 -1.2155 0.8637
C 1.5640 -1.9354 1.6631
C 3.9593 -1.1956 -0.1104
C -2.4130 2.7456 1.4283
H -0.1585 -2.9592 0.8592
H -1.2145 3.3256 -0.2551
H 0.1907 0.6692 -0.1381
C 1.5196 -0.7589 -1.0539

Frequencies (harmonic, cm-1): 16, 20, 30, 68, 89, 142, 164, 180, 232, 248, 290, 309, 341, 358, 380, 411, 424, 495, 500, 541, 572, 586, 629, 661, 700, 711, 732, 754, 764, 795, 804, 826, 854, 860, 891, 910, 923, 928, 964, 987, 993, 1004, 1017, 1021, 1043, 1046, 1050, 1063, 1074, 1087, 1105, 1122, 1134, 1153, 1171, 1173, 1195, 1198, 1223, 1224, 1234, 1240, 1265, 1289, 1311, 1326, 1329, 1338, 1345, 1358, 1362, 1372, 1374, 1380, 1408, 1409, 1480, 1485, 1487, 1494, 1495, 1500, 1502, 1513, 1532, 1631, 1653, 3017, 3020, 3029, 3031, 3036, 3039, 3052, 3059, 3062, 3075, 3076, 3089, 3097, 3098, 3134, 3167, 3168, 3184, 3193, 3205, 3514
Zero-point energy: 209.6 kcal/mol
Entropy at 298.15 K (vibrations below 60 cm^-1 counted as 60): 522.5 J/(mol K)
Rotational constants (GHz): 0.759, 0.224, 0.207